**Deprotonation enthalpies (calculated, gas phase, 298.15 K, ±2 kJ/mol)**

O=C(O)c1ccc2ccc(S)cc2n1:

ion formed                  atom  deprotonation enthalpy (kJ/mol)
O=C(O)c1ccc2ccc([S-])cc2n1  S     1355.5
O=C([O-])c1ccc2ccc(S)cc2n1  O     1426.9

O=C(O)c1ccc2ccc(S)nc2c1:

ion formed                  atom  deprotonation enthalpy (kJ/mol)
O=C(O)c1ccc2ccc([S-])nc2c1  S     1383.5
O=C([O-])c1ccc2ccc(S)nc2c1  O     1404.6

O=C(O)c1ccc2ccc([N+](=O)[O-])cc2n1:

ion formed                             atom  deprotonation enthalpy (kJ/mol)
O=C([O-])c1ccc2ccc([N+](=O)[O-])cc2n1  O     1399.8

O=C(O)c1ccc2cccnc2c1:

ion formed               atom  deprotonation enthalpy (kJ/mol)
O=C([O-])c1ccc2cccnc2c1  O     1411.1

O=Cc1ccc2ccc(C(=O)O)nc2c1:

ion formed                    atom  deprotonation enthalpy (kJ/mol)
O=Cc1ccc2ccc(C(=O)[O-])nc2c1  O     1409.4